**Computed effects of one substituent (gas phase, 298.15 K, ±0.6 kcal/mol)**

Bond dissociation enthalpy

substituent,molecule,product,bond dissociation enthalpy (kcal/mol)
phenyl,CC(=O)NN1CCN(c2ccccc2)CC1,CC(=O)NN1C[CH]N(c2ccccc2)CC1 + [H],91.3
aminomethyl,CC(=O)NN1CCN(CN)CC1,CC(=O)NN1C[CH]N(CN)CC1 + [H],92.5
dimethylamino,CC(=O)NN1CCN(N(C)C)CC1,CC(=O)NN1C[CH]N(N(C)C)CC1 + [H],93.1
cyclopropyl,CC(=O)NN1CCN(C2CC2)CC1,CC(=O)NN1C[CH]N(C2CC2)CC1 + [H],93.5
isopropyl,CC(=O)NN1CCN(C(C)C)CC1,CC(=O)NN1C[CH]N(C(C)C)CC1 + [H],93.6
acetyl,CC(=O)NN1CCN(C(C)=O)CC1,CC(=O)NN1C[CH]N(C(C)=O)CC1 + [H],93.6
tert-butyl,CC(=O)NN1CCN(C(C)(C)C)CC1,CC(=O)NN1C[CH]N(C(C)(C)C)CC1 + [H],93.8
methylthio,CSN1CCN(NC(C)=O)CC1,CSN1[CH]CN(NC(C)=O)CC1 + [H],93.9
amino,CC(=O)NN1CCN(N)CC1,CC(=O)NN1C[CH]N(N)CC1 + [H],94.0
nitro,CC(=O)NN1CCN([N+](=O)[O-])CC1,CC(=O)NN1C[CH]N([N+](=O)[O-])CC1 + [H],94.1
carbamoyl,CC(=O)NN1CCN(C(N)=O)CC1,CC(=O)NN1C[CH]N(C(N)=O)CC1 + [H],94.3
methoxycarbonyl,COC(=O)N1CCN(NC(C)=O)CC1,COC(=O)N1[CH]CN(NC(C)=O)CC1 + [H],94.3
ethynyl,C#CN1CCN(NC(C)=O)CC1,C#CN1[CH]CN(NC(C)=O)CC1 + [H],94.4
formyl,CC(=O)NN1CCN(C=O)CC1,CC(=O)NN1C[CH]N(C=O)CC1 + [H],95.3
acetoxy,CC(=O)NN1CCN(OC(C)=O)CC1,CC(=O)NN1C[CH]N(OC(C)=O)CC1 + [H],95.4
carboxy,CC(=O)NN1CCN(C(=O)O)CC1,CC(=O)NN1C[CH]N(C(=O)O)CC1 + [H],95.7
cyano,CC(=O)NN1CCN(C#N)CC1,CC(=O)NN1C[CH]N(C#N)CC1 + [H],95.9
methoxy,CON1CCN(NC(C)=O)CC1,CON1[CH]CN(NC(C)=O)CC1 + [H],96.1
trifluoromethyl,CC(=O)NN1CCN(C(F)(F)F)CC1,CC(=O)NN1C[CH]N(C(F)(F)F)CC1 + [H],96.3
fluoro,CC(=O)NN1CCN(F)CC1,CC(=O)NN1C[CH]N(F)CC1 + [H],97.4

substituent,molecule,product,bond dissociation enthalpy (kcal/mol)
dimethylamino,CN(C)c1cccc(NC(=O)CC2CC2)c1,CN(C)c1[c]c(NC(=O)CC2CC2)ccc1 + [H],111.3
methylthio,CSc1cccc(NC(=O)CC2CC2)c1,CSc1[c]c(NC(=O)CC2CC2)ccc1 + [H],112.0
cyclopropyl,O=C(CC1CC1)Nc1cccc(C2CC2)c1,O=C(CC1CC1)Nc1[c]c(C2CC2)ccc1 + [H],112.4
methoxy,COc1cccc(NC(=O)CC2CC2)c1,COc1[c]c(NC(=O)CC2CC2)ccc1 + [H],112.6
aminomethyl,NCc1cccc(NC(=O)CC2CC2)c1,NCc1[c]c(NC(=O)CC2CC2)ccc1 + [H],112.9
H,O=C(CC1CC1)Nc1ccccc1,O=C(CC1CC1)Nc1[c]cccc1 + [H],113.0
methyl,Cc1cccc(NC(=O)CC2CC2)c1,Cc1[c]c(NC(=O)CC2CC2)ccc1 + [H],113.0
mercapto,O=C(CC1CC1)Nc1cccc(S)c1,O=C(CC1CC1)Nc1[c]c(S)ccc1 + [H],113.1
acetamido,CC(=O)Nc1cccc(NC(=O)CC2CC2)c1,CC(=O)Nc1[c]c(NC(=O)CC2CC2)ccc1 + [H],113.3
hydroxy,O=C(CC1CC1)Nc1cccc(O)c1,O=C(CC1CC1)Nc1[c]c(O)ccc1 + [H],113.6
acetyl,CC(=O)c1cccc(NC(=O)CC2CC2)c1,CC(=O)c1[c]c(NC(=O)CC2CC2)ccc1 + [H],113.7
hydroxymethyl,O=C(CC1CC1)Nc1cccc(CO)c1,O=C(CC1CC1)Nc1[c]c(CO)ccc1 + [H],113.9
ethynyl,C#Cc1cccc(NC(=O)CC2CC2)c1,C#Cc1[c]c(NC(=O)CC2CC2)ccc1 + [H],114.3
bromo,O=C(CC1CC1)Nc1cccc(Br)c1,O=C(CC1CC1)Nc1[c]c(Br)ccc1 + [H],114.3
carboxy,O=C(CC1CC1)Nc1cccc(C(=O)O)c1,O=C(CC1CC1)Nc1[c]c(C(=O)O)ccc1 + [H],114.4
trifluoromethyl,O=C(CC1CC1)Nc1cccc(C(F)(F)F)c1,O=C(CC1CC1)Nc1[c]c(C(F)(F)F)ccc1 + [H],114.5
chloro,O=C(CC1CC1)Nc1cccc(Cl)c1,O=C(CC1CC1)Nc1[c]c(Cl)ccc1 + [H],114.8
cyano,N#Cc1cccc(NC(=O)CC2CC2)c1,N#Cc1[c]c(NC(=O)CC2CC2)ccc1 + [H],114.9
fluoro,O=C(CC1CC1)Nc1cccc(F)c1,O=C(CC1CC1)Nc1[c]c(F)ccc1 + [H],115.6
nitro,O=C(CC1CC1)Nc1cccc([N+](=O)[O-])c1,O=C(CC1CC1)Nc1[c]c([N+](=O)[O-])ccc1 + [H],115.9

Loss of hydrogen from the alcohol

substituent,molecule,product,reaction enthalpy (kcal/mol)
2-furyl,CSCC(O)c1ccco1,CSCC(=O)c1ccco1 + [H][H],14.2
ethyl,CCC(O)CSC,CCC(=O)CSC + [H][H],15.0
4-(trifluoromethyl)phenyl,CSCC(O)c1ccc(C(F)(F)F)cc1,CSCC(=O)c1ccc(C(F)(F)F)cc1 + [H][H],15.2
allyl,C=CCC(O)CSC,C=CCC(=O)CSC + [H][H],16.0
trimethylsilyl,CSCC(O)[Si](C)(C)C,CSCC(=O)[Si](C)(C)C + [H][H],17.2
carboxymethyl,CSCC(O)CC(=O)O,CSCC(=O)CC(=O)O + [H][H],17.6
H,CSCCO,CSCC=O + [H][H],18.1